## Electron affinities of radicals (computed, gas phase, 298.15 K, ±0.02 eV)

radical	anion	electron affinity (eV)
CC(C)(C)CNC(=O)[CH]Br	CC(C)(C)CNC(=O)[CH-]Br	1.861
[C]#CN1CCC(Br)CC1=O	[C-]#CN1CCC(Br)CC1=O	2.972
CC(C)(C)C[N]C(=O)CBr	CC(C)(C)C[N-]C(=O)CBr	3.076